**Torsional profiles (computed, isolated molecules, the rest relaxed at each angle, atoms numbered as in the SMILES, hydrogens last, machine-learned potential, ±0.1 kcal/mol)**

C#CCc1cnco1

C2-C3-C4-C5 angle (degrees)  energy (kcal/mol)
-165                         2.4
-150                         1.6
-135                         1.0
-120                         0.7
-105                         0.8
-90                          1.2
-75                          1.7
-60                          1.9
-45                          1.4
-30                          0.7
-15                          0.2
0                            0.0
15                           0.2
30                           0.7
45                           1.4
60                           1.9
75                           1.7
90                           1.2
105                          0.8
120                          0.7
135                          1.0
150                          1.6
165                          2.4
180                          2.8

CN(C)C[N+](=O)[O-]

N2-C4-N5-O6 angle (degrees)  energy (kcal/mol)
-165                         0.1
-150                         0.3
-135                         0.5
-120                         0.6
-105                         0.5
-90                          0.5
-75                          0.5
-60                          0.6
-45                          0.5
-30                          0.3
-15                          0.1
0                            0.0
15                           0.1
30                           0.3
45                           0.5
60                           0.6
75                           0.5
90                           0.5
105                          0.5
120                          0.6
135                          0.5
150                          0.3
165                          0.1
180                          0.0

CC[C@@H](C)N=O

C1-C2-C3-C4 angle (degrees)  energy (kcal/mol)
-165                         0.7
-150                         2.2
-135                         4.0
-120                         4.9
-105                         4.6
-90                          3.4
-75                          2.2
-60                          1.4
-45                          1.4
-30                          2.3
-15                          3.6
0                            4.4
15                           3.9
30                           2.6
45                           1.2
60                           0.6
75                           0.7
90                           1.4
105                          2.4
120                          2.8
135                          2.4
150                          1.2
165                          0.3
180                          0.0